**Calculated reaction enthalpies from bond strengths (gas phase, 298.15 K, bond dissociation enthalpies in kJ/mol, machine-learned potential, ±3 kJ/mol)**

C#Cc1oc(C(=O)O)cc1-c1ccccc1 + S → Sc1ccccc1 + C#Cc1ccc(C(=O)O)o1
Broken: C-C in C#Cc1oc(C(=O)O)cc1-c1ccccc1 530, S-H in S 380
Formed: C-S in Sc1ccccc1 366, C-H in C#Cc1ccc(C(=O)O)o1 506
ΔH = 910 - 872 = 38 kJ/mol